**Enthalpies of isomers, computed (gas phase, 298.15 K)**

**C3H2N4O3 (±0.8 kJ/mol)**

isomer	enthalpy above the lowest of these (kJ/mol)
[N-]=[N+]=NC(=O)/C=C\[N+](=O)[O-]	20
[N-]=[N+]=NC(=O)/C=C/[N+](=O)[O-]	0

**C7H11N3O (±2 kJ/mol)**

isomer	enthalpy above the lowest of these (kJ/mol)
C1CCc2nonc2CNC1	332
CN(C)c1cc(/C=N\O)c[nH]1	311
NCn1ccc(C/C=N/O)c1	296
C[C@H](C/C=N/O)c1c[nH]cn1	247
COCc1ccnc(CN)n1	168
CNc1cncnc1CCO	135
CC(C)c1cc(C(N)=O)n[nH]1	60
CC(C)c1nc(C(N)=O)c[nH]1	0

**C16H30BrNO2Si (±1.3 kJ/mol)**

isomer	enthalpy above the lowest of these (kJ/mol)
CC1(/C=C\[C@H](C[C@H]2C[C@H](Br)NCO2)O[Si](C)(C)C)CCC1	18
CC1(/C=C/[C@H](C[C@@H]2C[C@H](Br)NCO2)O[Si](C)(C)C)CCC1	8
CC1(/C=C/[C@H](C[C@H]2C[C@H](Br)NCO2)O[Si](C)(C)C)CCC1	7
CC1(/C=C/[C@H](C[C@@H]2C[C@@H](Br)NCO2)O[Si](C)(C)C)CCC1	0

**C7H10OSi (±0.8 kJ/mol)**

isomer	enthalpy above the lowest of these (kJ/mol)
[SiH3]C/C=C\c1ccco1	3
[SiH3]C/C=C/c1ccco1	0

**C12H12ClN3O5S (±4 kJ/mol)**

isomer	enthalpy above the lowest of these (kJ/mol)
C=C[C@H]1C[C@@H](C=O)[C@H]([N+](=O)[O-])[C@]1(Cl)NC(=O)c1cc(O)ns1	231
NS(=O)(=O)CCc1cc(NC(=O)c2cccc(Cl)c2O)on1	0

**C12H14NOP (±3 kJ/mol)**

isomer	enthalpy above the lowest of these (kJ/mol)
CP(C)c1cc(Cc2ccccc2)no1	123
Cc1ccc(-c2cc(P(C)C)on2)cc1	109
CP(C)/C=C/OCc1ccc(C#N)cc1	106
CP(C)/C=C(\O)Cc1ccc(C#N)cc1	39
CP(C)[C@H](C=O)Cc1ccc(C#N)cc1	35
CP(C)c1ccc(-c2ccc(N)cc2)o1	21
CP(C)CC(=O)Cc1ccc(C#N)cc1	11
CP(C)c1cc2cccnc2cc1CO	0

**C8H8N2O (±0.9 kJ/mol)**

isomer	enthalpy above the lowest of these (kJ/mol)
CC#C[C@H]1C(=O)N[C@@H]1CC#N	4
CC#C[C@H]1C(=O)N[C@H]1CC#N	0

**C15H20F3N3O (±1.3 kJ/mol)**

isomer	enthalpy above the lowest of these (kJ/mol)
C=C[C@H]1CCC[C@@](CCCc2cnncn2)(OC(F)(F)F)C1	8
C=C[C@H]1CCC[C@](CCCc2cnncn2)(OC(F)(F)F)C1	0